## Computed bonds broken and formed (isolated molecules, 298.15 K, bond dissociation enthalpies in kcal/mol, machine-learned potential, ±0.5 kcal/mol)

COC(=O)CC(=O)F + F (hydrogen fluoride) -> CF (fluoromethane) + O=C(O)CC(=O)F
Broken: C-O in COC(=O)CC(=O)F 90.3, F-H in F (hydrogen fluoride) 136.3
Formed: C-F in CF (fluoromethane) 110.3, O-H in O=C(O)CC(=O)F 111.6
ΔH = 226.6 - 221.9 = 4.7 kcal/mol

N#CCCC(=O)F + OO (hydrogen peroxide) -> N#CC(O)CC(=O)F + O (water)
Broken: C-H in N#CCCC(=O)F 93.9, O-O in OO (hydrogen peroxide) 50.1
Formed: C-O in N#CC(O)CC(=O)F 85.7, H-O in O (water) 118.6
ΔH = 144.0 - 204.3 = -60.3 kcal/mol

O=C(F)CBr + ClCl (chlorine) -> ClCBr + O=C(F)Cl
Broken: C-C in O=C(F)CBr 90.4, Cl-Cl in ClCl (chlorine) 57.8
Formed: C-Cl in ClCBr 79.5, C-Cl in O=C(F)Cl 85.0
ΔH = 148.2 - 164.5 = -16.3 kcal/mol

O=C(F)CCF + CCl (chloromethane) -> CCCF + O=C(F)Cl
Broken: C-C in O=C(F)CCF 96.1, C-Cl in CCl (chloromethane) 83.6
Formed: C-C in CCCF 90.7, C-Cl in O=C(F)Cl 85.0
ΔH = 179.7 - 175.7 = 4.0 kcal/mol